**Tautomers, computed (gas phase, 298.15 K, from a machine-learned potential, ±2 kJ/mol)**

tautomer A,tautomer B,ΔH (A to B) (kJ/mol),ΔG (A to B) (kJ/mol)
CN(C)C=C(O)OCCO,CN(C)CC(=O)OCCO,-84.5,-85.4
COC(O)=Cc1cccc(C=[N+]=[N-])c1,COC(=O)Cc1cccc(C=[N+]=[N-])c1,-90.0,-91.0
COC1=C(O)CCC(SC)C1,COC1CC(SC)CCC1=O,-26.7,-26.7
COC1CC(SC)CC=C1O,COC1CC(SC)CCC1=O,-34.9,-35.8